Conformers (computed, isolated molecules, atoms numbered as in the SMILES, hydrogens last, ±0.4 kJ/mol)

**C1CC[C@@H](NC[C@H]2CCCCNC2)CCNC1**

conformer	shape	energy above the lowest (kJ/mol)
1	C3-C4-N5-C6 -59°; C4-N5-C6-C7 -53°; N5-C6-C7-C8 175°	0.00
2	C3-C4-N5-C6 -166°; C4-N5-C6-C7 -172°; N5-C6-C7-C8 -59°; hydrogen bond N5-H···N12 2.26 Å	0.19
3	C3-C4-N5-C6 -161°; C4-N5-C6-C7 -170°; N5-C6-C7-C8 -67°	3.38
4	C3-C4-N5-C6 74°; C4-N5-C6-C7 -176°; N5-C6-C7-C8 67°	6.22
5	C3-C4-N5-C6 -64°; C4-N5-C6-C7 -170°; N5-C6-C7-C8 176°	6.74

**C1CCC(NC[C@@H]2NCN[C@@H]3[C@@H]4CCCC[C@@H]4[C@@H]32)C1**

conformer	shape	energy above the lowest (kJ/mol)
1	C3-C4-N5-C6 175°; C4-N5-C6-C7 179°; N5-C6-C7-N8 -179°	0.00
2	C3-C4-N5-C6 178°; C4-N5-C6-C7 168°; N5-C6-C7-N8 -64°	2.84
3	C3-C4-N5-C6 -174°; C4-N5-C6-C7 165°; N5-C6-C7-N8 -62°	7.13
4	C3-C4-N5-C6 169°; C4-N5-C6-C7 168°; N5-C6-C7-N8 49°	7.49
5	C3-C4-N5-C6 59°; C4-N5-C6-C7 73°; N5-C6-C7-N8 -82°	8.16